**Calculated reaction enthalpies from bond strengths (isolated molecules, 298.15 K, bond dissociation enthalpies in kcal/mol, machine-learned potential, ±0.5 kcal/mol)**

O=CC1CCCCC1O + [H][H] → C=O + OC1CCCCC1: ΔH 1.6 kcal/mol
  broken: C-C in O=CC1CCCCC1O 85.3, H-H in [H][H] 104.1
  formed: C-H in C=O 88.1, C-H in OC1CCCCC1 99.7

O=C(CCC(F)(F)F)OO + N → NC(F)(F)F + CCC(=O)OO: ΔH 1.3 kcal/mol
  broken: C-C in O=C(CCC(F)(F)F)OO 100.6, N-H in N 107.2
  formed: C-N in NC(F)(F)F 104.3, C-H in CCC(=O)OO 102.2